Geometry, calculated (isolated molecules, Å, at the energy minimum)

23
C8H12N2S
H -0.229 -1.905 2.852
C 0.097 -1.099 2.194
H -0.674 -0.329 2.183
S -0.610 2.880 -1.361
C 0.414 1.488 -1.086
H -0.788 -2.644 -0.784
H 1.117 -2.384 0.804
H -2.740 3.274 -0.484
H -1.759 2.351 0.683
H 1.008 -0.667 2.608
C 1.661 1.441 -1.720
H 3.403 0.210 -1.924
H -2.484 1.526 -0.711
C 2.426 0.323 -1.473
H -1.285 -3.068 0.857
H -1.739 -1.502 0.173
H 2.001 2.237 -2.365
N 2.022 -0.678 -0.674
C 0.328 -1.632 0.783
C -0.949 -2.251 0.219
C -2.040 2.452 -0.361
C 0.822 -0.534 -0.121
N -0.005 0.512 -0.292

Structure: CSc1ccnc(C(C)C)n1

18
C6H8N2OS
H -2.447 1.203 0.126
H -3.034 -1.170 -0.938
C 1.340 -1.111 -1.173
C 2.026 1.791 1.599
H 1.382 2.509 1.102
N 0.052 0.285 0.275
C 0.164 -1.660 -1.625
C -1.027 -0.322 -0.241
S 2.693 0.619 0.412
H 0.162 -2.436 -2.378
H 2.300 -1.429 -1.548
H 2.888 2.293 2.030
H -2.368 -0.039 1.370
N -1.038 -1.271 -1.164
C -2.362 0.126 0.290
H 1.469 1.271 2.372
C 1.229 -0.111 -0.193
O -3.432 -0.548 -0.316

Structure: CSc1ccnc(CO)n1

22
C7H11N3S
H -2.618 -1.185 2.367
C -0.889 -0.087 1.640
C 0.259 -0.778 -2.860
H -0.779 -1.020 -3.055
H 1.467 1.461 -0.664
H 0.662 2.371 2.089
H 2.403 0.018 -1.066
C -1.984 -0.950 1.526
N -0.100 0.205 0.618
H 0.827 -1.712 -2.810
N -1.420 -1.222 -0.785
H 1.703 0.981 2.458
H 0.653 -0.172 -3.673
C -0.412 -0.365 -0.565
H 1.190 2.078 3.765
H 1.915 1.141 -2.349
C -2.189 -1.489 0.273
H -3.007 -2.176 0.098
N 0.363 -0.020 -1.630
C 1.607 0.687 -1.409
C 0.900 1.611 2.827
S -0.551 0.623 3.205

Structure: CSc1ccnc(N(C)C)n1

20
C7H8N2O2S
C 0.211 2.787 -0.207
O 0.661 -0.381 -1.590
O 2.218 -0.952 -0.063
N 0.677 1.825 -1.021
C -2.260 -0.978 2.122
H 0.553 3.792 -0.415
N -0.591 0.230 0.218
C 1.689 -1.150 -1.118
C 0.240 0.618 -0.740
C -0.648 2.532 0.837
H -2.707 -1.217 1.163
S -2.120 0.803 2.323
C -1.033 1.197 1.017
C 2.024 -2.224 -2.103
H -1.009 3.316 1.484
H 2.237 -1.778 -3.071
H 1.166 -2.883 -2.222
H -2.904 -1.312 2.932
H -1.283 -1.444 2.200
H 2.880 -2.783 -1.745

Structure: CSc1ccnc(OC(C)=O)n1

20
C6H8N2O2S2
S 1.411 0.967 -2.816
H 0.870 2.887 -1.479
C 1.786 2.414 -1.817
C -0.308 -0.362 0.387
C 0.549 -0.007 -1.662
H -2.371 -1.085 2.401
C -0.609 -2.001 -1.110
S -0.518 0.324 2.036
H -0.830 -1.838 2.919
H -1.554 -0.518 3.890
H 2.339 3.083 -2.471
C -1.416 -0.926 2.891
C 0.065 -1.266 -2.056
N 0.360 0.449 -0.428
O -1.351 1.482 1.910
H 0.218 -1.637 -3.059
N -0.810 -1.555 0.147
H 2.392 2.135 -0.961
H -1.009 -2.978 -1.341
O 0.785 0.432 2.618

Structure: CSc1ccnc(S(C)(=O)=O)n1

18
C6H8N2S2
H -2.647 1.368 1.561
C -2.304 2.314 1.153
H -0.830 0.995 -2.906
C 0.519 -0.440 -2.038
H -1.370 2.600 1.626
N 1.024 -1.012 -0.930
C 0.533 -0.556 0.213
H 0.913 -0.801 -2.979
H -3.055 3.084 1.306
C -0.879 0.942 -0.733
C 2.301 -2.422 1.137
S 1.109 -1.214 1.728
H 2.718 -2.885 2.029
H 3.087 -1.936 0.568
H 1.814 -3.171 0.522
C -0.438 0.546 -2.006
S -2.095 2.190 -0.627
N -0.400 0.399 0.376

Structure: CSc1ccnc(SC)n1